Isomers of C9H15NO2 (computed, gas phase, 298.15 K, ±0.9 kJ/mol)

isomer	relative enthalpy (kJ/mol)
N#C[C@H]1CCOC[C@H](CCO)C1	0.0
N#C[C@H]1CCOC[C@@H](CCO)C1	3.5